Calculated conformers of Cc1coc(S(C)(=O)=O)n1 (gas phase, atoms numbered as in the SMILES, hydrogens last, machine-learned potential, ±0.4 kJ/mol)

conformer,shape,ΔE (kJ/mol)
1,O4-C5-S6-C7 -180°,0.00
2,O4-C5-S6-C7 -1°,11.31